Computed conformers (isolated molecules, atoms numbered as in the SMILES, hydrogens last, from a machine-learned potential, ±0.004 eV)

**C#CC[C@H]1CC[C@H]1Cc1ccccc1**

conformer: shape | energy above the lowest (eV)
1: C2-C3-C4-C5 70°; C6-C7-C8-C9 177°; C7-C8-C9-C10 63° | 0.000
2: C2-C3-C4-C5 72°; C6-C7-C8-C9 -69°; C7-C8-C9-C10 -84° | 0.001
3: C2-C3-C4-C5 -176°; C6-C7-C8-C9 -65°; C7-C8-C9-C10 -83° | 0.002
4: C2-C3-C4-C5 -45°; C6-C7-C8-C9 175°; C7-C8-C9-C10 -117° | 0.012
5: C2-C3-C4-C5 -42°; C6-C7-C8-C9 -62°; C7-C8-C9-C10 -80° | 0.021

**C#CC[C@H]1CC[C@@H]1Cc1ccccc1**

1: C2-C3-C4-C5 -54°; C6-C7-C8-C9 -165°; C7-C8-C9-C10 -72° | 0.000
2: C2-C3-C4-C5 67°; C6-C7-C8-C9 -169°; C7-C8-C9-C10 -78° | 0.015
3: C2-C3-C4-C5 -172°; C6-C7-C8-C9 68°; C7-C8-C9-C10 82° | 0.037
4: C2-C3-C4-C5 -53°; C6-C7-C8-C9 -56°; C7-C8-C9-C10 -90° | 0.051
5: C2-C3-C4-C5 69°; C6-C7-C8-C9 70°; C7-C8-C9-C10 -94° | 0.056